**Bond dissociation enthalpy by substituent, computed (isolated molecules, 298.15 K, ±1.9 kJ/mol)**

substituent: molecule, product, bond dissociation enthalpy (kJ/mol)
- vinyl: C=CCC(N)CC(C)C, C=CCC(N)[CH]C(C)C + [H], 413
- aminomethyl: CC(C)CC(N)CCN, CC(C)[CH]C(N)CCN + [H], 415
- formyl: CC(C)CC(N)CC=O, CC(C)[CH]C(N)CC=O + [H], 415
- nitro: CC(C)CC(N)C[N+](=O)[O-], CC(C)[CH]C(N)C[N+](=O)[O-] + [H], 416
- isopropyl: CC(C)CC(N)CC(C)C, CC(C)[CH]C(N)CC(C)C + [H], 416
- amino: CC(C)CC(N)CN, CC(C)[CH]C(N)CN + [H], 416
- carbamoyl: CC(C)CC(N)CC(N)=O, CC(C)[CH]C(N)CC(N)=O + [H], 417
- methylsulfonyl: CC(C)CC(N)CS(C)(=O)=O, CC(C)[CH]C(N)CS(C)(=O)=O + [H], 418
- methylthio: CSCC(N)CC(C)C, CSCC(N)[CH]C(C)C + [H], 418
- mercapto: CC(C)CC(N)CS, CC(C)[CH]C(N)CS + [H], 419
- hydroxy: CC(C)CC(N)CO, CC(C)[CH]C(N)CO + [H], 420
- cyclopropyl: CC(C)CC(N)CC1CC1, CC(C)[CH]C(N)CC1CC1 + [H], 422

- 4-methylphenyl: Cc1ccc(-c2cccc(CBr)c2)cc1, Cc1ccc(-c2c[c]cc(CBr)c2)cc1 + [H], 472
- H: BrCc1ccccc1, BrCc1c[c]ccc1 + [H], 472
- methylsulfinyl: CS(=O)c1cccc(CBr)c1, CS(=O)c1c[c]cc(CBr)c1 + [H], 472
- methylperoxy: COOc1cccc(CBr)c1, COOc1c[c]cc(CBr)c1 + [H], 473
- hydroperoxy: OOc1cccc(CBr)c1, OOc1c[c]cc(CBr)c1 + [H], 473
- phosphonooxy: O=P(O)(O)Oc1cccc(CBr)c1, O=P(O)(O)Oc1c[c]cc(CBr)c1 + [H], 474
- cyano: N#Cc1cccc(CBr)c1, N#Cc1c[c]cc(CBr)c1 + [H], 475

- amino: Nc1cocc1Cl, Nc1[c]occ1Cl + [H], 498
- benzyl: Clc1cocc1Cc1ccccc1, Clc1co[c]c1Cc1ccccc1 + [H], 499
- tert-butyl: CC(C)(C)c1cocc1Cl, CC(C)(C)c1[c]occ1Cl + [H], 500
- cyclopropyl: Clc1cocc1C1CC1, Clc1co[c]c1C1CC1 + [H], 502
- isopropyl: CC(C)c1cocc1Cl, CC(C)c1[c]occ1Cl + [H], 502
- methyl: Cc1cocc1Cl, Cc1[c]occ1Cl + [H], 502
- formyl: O=Cc1cocc1Cl, O=Cc1[c]occ1Cl + [H], 504
- methoxycarbonyl: COC(=O)c1cocc1Cl, COC(=O)c1[c]occ1Cl + [H], 505
- acetoxy: CC(=O)Oc1cocc1Cl, CC(=O)Oc1[c]occ1Cl + [H], 507
- cyano: N#Cc1cocc1Cl, N#Cc1[c]occ1Cl + [H], 508
- trifluoromethyl: FC(F)(F)c1cocc1Cl, FC(F)(F)c1[c]occ1Cl + [H], 508
- bromo: Clc1cocc1Br, Clc1co[c]c1Br + [H], 509